Computed bond strengths (isolated molecules, 298.15 K, from a machine-learned potential, ±0.6 kcal/mol):

CS(=O)(=O)CNc1cccc(C(F)(F)F)c1

bond	radicals formed	bond dissociation enthalpy (kcal/mol)
C-F	CS(=O)(=O)CNc1cccc([C](F)F)c1 + fluorine atom, [F]	119.4
C-H	CS(=O)(=O)CNc1cc[c]c(C(F)(F)F)c1 + hydrogen atom, [H]	115.5
C-H	CS(=O)(=O)CNc1c[c]cc(C(F)(F)F)c1 + hydrogen atom, [H]	113.4
C-H	CS(=O)(=O)CNc1[c]c(C(F)(F)F)ccc1 + hydrogen atom, [H]	113.2
C-H	CS(=O)(=O)CNc1[c]ccc(C(F)(F)F)c1 + hydrogen atom, [H]	112.7
C-C	CS(=O)(=O)CNc1c[c]ccc1 + F[C](F)F	110.3
C-H	[CH2]S(=O)(=O)CNc1cccc(C(F)(F)F)c1 + hydrogen atom, [H]	104.2
C-N	CS(=O)(=O)C[NH] + FC(F)(F)c1c[c]ccc1	102.1
N-H	CS(=O)(=O)C[N]c1cccc(C(F)(F)F)c1 + hydrogen atom, [H]	89.8
C-H	CS(=O)(=O)[CH]Nc1cccc(C(F)(F)F)c1 + hydrogen atom, [H]	88.3
C-N	[CH2]S(C)(=O)=O + [NH]c1cccc(C(F)(F)F)c1	77.3
C-S	methyl radical, [CH3] + O=[S](=O)CNc1cccc(C(F)(F)F)c1	69.0
C-S	C[S](=O)=O + [CH2]Nc1cccc(C(F)(F)F)c1	63.0

CS(=O)(=O)CNc1cccc(C2CC2)c1

bond	radicals formed	bond dissociation enthalpy (kcal/mol)
C-H	CS(=O)(=O)CNc1c[c]cc(C2CC2)c1 + hydrogen atom, [H]	112.5
C-H	CS(=O)(=O)CNc1[c]ccc(C2CC2)c1 + hydrogen atom, [H]	112.3
C-H	CS(=O)(=O)CNc1cc[c]c(C2CC2)c1 + hydrogen atom, [H]	112.2
C-H	CS(=O)(=O)CNc1[c]c(C2CC2)ccc1 + hydrogen atom, [H]	112.2
C-C	CS(=O)(=O)CNc1c[c]ccc1 + [CH]1CC1	111.9
C-H	CS(=O)(=O)CNc1cccc(C2[CH]C2)c1 + hydrogen atom, [H]	109.1
C-H	[CH2]S(=O)(=O)CNc1cccc(C2CC2)c1 + hydrogen atom, [H]	103.3
C-N	CS(=O)(=O)C[NH] + [c]1cccc(C2CC2)c1	101.0
C-H	CS(=O)(=O)CNc1cccc([C]2CC2)c1 + hydrogen atom, [H]	96.9
N-H	CS(=O)(=O)C[N]c1cccc(C2CC2)c1 + hydrogen atom, [H]	88.1
C-H	CS(=O)(=O)[CH]Nc1cccc(C2CC2)c1 + hydrogen atom, [H]	86.7
C-N	[CH2]S(C)(=O)=O + [NH]c1cccc(C2CC2)c1	75.7
C-S	methyl radical, [CH3] + O=[S](=O)CNc1cccc(C2CC2)c1	67.9
C-S	C[S](=O)=O + [CH2]Nc1cccc(C2CC2)c1	62.7

CS(=O)(=O)CNc1cccc(N)c1

bond	radicals formed	bond dissociation enthalpy (kcal/mol)
C-H	CS(=O)(=O)CNc1cc[c]c(N)c1 + hydrogen atom, [H]	114.4
C-H	CS(=O)(=O)CNc1[c]ccc(N)c1 + hydrogen atom, [H]	113.2
C-H	CS(=O)(=O)CNc1[c]c(N)ccc1 + hydrogen atom, [H]	112.9
C-H	CS(=O)(=O)CNc1c[c]cc(N)c1 + hydrogen atom, [H]	112.6
C-N	CS(=O)(=O)CNc1c[c]ccc1 + amino radical, [NH2]	104.8
C-H	[CH2]S(=O)(=O)CNc1cccc(N)c1 + hydrogen atom, [H]	104.3
C-N	CS(=O)(=O)C[NH] + Nc1c[c]ccc1	102.3
N-H	CS(=O)(=O)CNc1cccc([NH])c1 + hydrogen atom, [H]	91.6
N-H	CS(=O)(=O)C[N]c1cccc(N)c1 + hydrogen atom, [H]	88.7
C-H	CS(=O)(=O)[CH]Nc1cccc(N)c1 + hydrogen atom, [H]	87.8
C-N	[CH2]S(C)(=O)=O + [NH]c1cccc(N)c1	76.9
C-S	methyl radical, [CH3] + Nc1cccc(NC[S](=O)=O)c1	68.2
C-S	C[S](=O)=O + [CH2]Nc1cccc(N)c1	63.9

CS(=O)(=O)CNc1cccc(O)c1

bond	radicals formed	bond dissociation enthalpy (kcal/mol)
C-H	CS(=O)(=O)CNc1cc[c]c(O)c1 + hydrogen atom, [H]	114.2
C-H	CS(=O)(=O)CNc1[c]c(O)ccc1 + hydrogen atom, [H]	113.4
C-H	CS(=O)(=O)CNc1[c]ccc(O)c1 + hydrogen atom, [H]	113.1
C-H	CS(=O)(=O)CNc1c[c]cc(O)c1 + hydrogen atom, [H]	112.8
C-O	CS(=O)(=O)CNc1c[c]ccc1 + hydroxyl radical, [OH]	111.8
C-H	[CH2]S(=O)(=O)CNc1cccc(O)c1 + hydrogen atom, [H]	104.3
C-N	CS(=O)(=O)C[NH] + Oc1c[c]ccc1	102.1
N-H	CS(=O)(=O)C[N]c1cccc(O)c1 + hydrogen atom, [H]	88.6
C-H	CS(=O)(=O)[CH]Nc1cccc(O)c1 + hydrogen atom, [H]	87.7
O-H	CS(=O)(=O)CNc1cccc([O])c1 + hydrogen atom, [H]	87.7
C-N	[CH2]S(C)(=O)=O + [NH]c1cccc(O)c1	76.4
C-S	methyl radical, [CH3] + O=[S](=O)CNc1cccc(O)c1	68.3
C-S	C[S](=O)=O + [CH2]Nc1cccc(O)c1	63.4